# Calculated vibrations of N#Cc1ccc(C/C(S)=N\O)cc1, C9H8N2OS (gas phase, harmonic)

Harmonic vibrations (cm^-1): 12, 43, 63, 118, 141, 233, 235, 260, 281, 317, 373, 390, 407, 409, 454, 478, 548, 549, 591, 656, 708, 748, 778, 836, 856, 869, 889, 923, 976, 981, 996, 1043, 1115, 1138, 1200, 1218, 1230, 1233, 1315, 1331, 1352, 1384, 1446, 1486, 1547, 1613, 1659, 1672, 2281, 2707, 3067, 3132, 3185, 3196, 3210, 3212, 3841
Zero-point energy: 4.149 eV
Entropy at 298.15 K (vibrations below 60 cm^-1 counted as 60): 463.4 J/(mol K)
Rotational constants (GHz): 1.453, 0.357, 0.315